**Interaction energies, computed (isolated molecules, molecules kept rigid in the shapes that they have in contact, zero with the same shapes far apart, ±0.4 kJ/mol)**

N/C=C/O and O=c1cc[nH]c(=O)[nH]1, H···O:

distance (Å),energy (kJ/mol)
1.48,-17.7
1.68,-40.5
1.88,-45.6
2.08,-42.8
2.28,-36.9
2.58,-27.3
2.88,-19.3
3.38,-10.4
3.88,-5.6
4.88,-1.8
5.88,-0.7
7.88,-0.3

N#CC/C=N/N and S, C···S:

distance (Å),energy (kJ/mol)
3.09,-12.1
3.29,-17.4
3.49,-18.7
3.69,-18.0
3.89,-16.3
4.19,-13.4
4.49,-10.6
4.99,-7.1
5.49,-4.8
6.49,-2.3
7.49,-1.2
9.49,-0.5

C#CSC and C1CO1, S···O:

distance (Å),energy (kJ/mol)
2.70,-10.2
2.90,-16.8
3.10,-18.3
3.30,-17.3
3.50,-15.4
3.80,-12.1
4.10,-9.3
4.60,-5.8
5.10,-3.7
6.10,-1.6
7.10,-0.8
9.10,-0.3